**Enthalpies of isomers of C6H10N2O, computed (gas phase, 298.15 K, machine-learned potential, ±0.8 kJ/mol)**

isomer                       relative enthalpy (kJ/mol)
C=C[C@@H]1C[C@H](C(N)=O)N1   0
C=C[C@@H]1C[C@@H](C(N)=O)N1  3